A relaxed molecule, calculated positions (Å). Atoms in no particular order

atom x y z
F1 -3.022 -1.290 0.991
C2 0.993 1.540 -0.734
F3 -1.948 -3.136 1.434
H4 -1.490 -1.950 -0.099
H5 -0.552 2.441 -1.952
H6 -1.064 -0.987 2.822
C7 0.294 -0.587 1.286
H8 2.444 0.278 0.266
C9 -1.787 -1.873 0.943
H10 2.038 -0.235 -1.379
C11 1.634 0.193 -0.463
H12 0.271 1.085 -2.722
H13 0.602 1.945 0.202
H14 -0.907 0.790 -1.446
O15 0.682 -0.766 0.003
C16 -0.114 1.461 -1.774
C17 -0.830 -1.110 1.776
H18 0.973 -0.016 1.910
H19 1.781 2.221 -1.066

Bonds of each atom but hydrogen, with their lengths:
F1: C9 1.367
C2: C11 1.516, H13 1.092, C16 1.521, H19 1.093
F3: C9 1.365
C7: O15 1.352, C17 1.333, H18 1.085
C9: F1 1.367, F3 1.365, H4 1.086, C17 1.481
C11: C2 1.516, H8 1.093, H10 1.089, O15 1.429
O15: C7 1.352, C11 1.429
C16: C2 1.521, H5 1.088, H12 1.090, H14 1.089
C17: H6 1.079, C7 1.333, C9 1.481

Double bond: C7=C17

C7=C17 Z: O15 and C9 on the same side

SMILES: CCCO/C=C\C(F)F

Atoms in the order of the SMILES: C16, C2, C11, O15, C7, C17, C9, F1, F3